Conformers (calculated, gas phase, atoms numbered as in the SMILES, hydrogens last, machine-learned potential, ±0.4 kJ/mol)

C=C(CO/C=C/C(F)(F)F)S(C)(=O)=O

{"conformer": "1", "shape": "C1-C2-C3-O4 -116°; C2-C3-O4-C5 -178°; C3-O4-C5-C6 0°; C5-C6-C7-F8 -121°; C1-C2-S11-C12 107°", "energy_above_the_lowest_kj_per_mol": 0.00}
{"conformer": "2", "shape": "C1-C2-C3-O4 -23°; C2-C3-O4-C5 -77°; C3-O4-C5-C6 2°; C5-C6-C7-F8 -1°; C1-C2-S11-C12 -119°", "energy_above_the_lowest_kj_per_mol": 3.43}
{"conformer": "3", "shape": "C1-C2-C3-O4 -116°; C2-C3-O4-C5 69°; C3-O4-C5-C6 -170°; C5-C6-C7-F8 -119°; C1-C2-S11-C12 110°", "energy_above_the_lowest_kj_per_mol": 4.66}

C=C(CO/C=C/C(F)F)C(=O)OC

{"conformer": "1", "shape": "C1-C2-C3-O4 0°; C2-C3-O4-C5 180°; C3-O4-C5-C6 0°; C5-C6-C7-F8 121°; C1-C2-C10-O11 -180°", "energy_above_the_lowest_kj_per_mol": 0.00}
{"conformer": "2", "shape": "C1-C2-C3-O4 0°; C2-C3-O4-C5 -179°; C3-O4-C5-C6 0°; C5-C6-C7-F8 -121°; C1-C2-C10-O11 0°", "energy_above_the_lowest_kj_per_mol": 1.85}
{"conformer": "3", "shape": "C1-C2-C3-O4 1°; C2-C3-O4-C5 180°; C3-O4-C5-C6 0°; C5-C6-C7-F8 -5°; C1-C2-C10-O11 -180°", "energy_above_the_lowest_kj_per_mol": 3.77}
{"conformer": "4", "shape": "C1-C2-C3-O4 -111°; C2-C3-O4-C5 -177°; C3-O4-C5-C6 -1°; C5-C6-C7-F8 -121°; C1-C2-C10-O11 11°", "energy_above_the_lowest_kj_per_mol": 5.31}
{"conformer": "5", "shape": "C1-C2-C3-O4 0°; C2-C3-O4-C5 -180°; C3-O4-C5-C6 -1°; C5-C6-C7-F8 -6°; C1-C2-C10-O11 -1°", "energy_above_the_lowest_kj_per_mol": 6.17}